Computed electron affinities of radicals (gas phase, 298.15 K, from a machine-learned potential, ±0.7 kcal/mol)

{"radical": "CC1([N]C(=O)Nc2csnn2)CCC(NNC=O)C1", "anion": "CC1([N-]C(=O)Nc2csnn2)CCC(NNC=O)C1", "electron_affinity_kcal_per_mol": 77.0}
{"radical": "CC1(NC(=O)[N]c2csnn2)CCC(NNC=O)C1", "anion": "CC1(NC(=O)[N-]c2csnn2)CCC(NNC=O)C1", "electron_affinity_kcal_per_mol": 77.7}
{"radical": "CC1(NC(=O)Nc2csnn2)CCC([N]NC=O)C1", "anion": "CC1(NC(=O)Nc2csnn2)CCC([N-]NC=O)C1", "electron_affinity_kcal_per_mol": 47.9}
{"radical": "CC1(NC(=O)Nc2csnn2)CCC(N[N]C=O)C1", "anion": "CC1(NC(=O)Nc2csnn2)CCC(N[N-]C=O)C1", "electron_affinity_kcal_per_mol": 65.9}
{"radical": "CC1(N[NH])OC1NN", "anion": "CC1(N[NH-])OC1NN", "electron_affinity_kcal_per_mol": 16.1}